Reaction enthalpies from bond strengths (calculated, gas phase, 298.15 K, bond dissociation enthalpies in kJ/mol, from a machine-learned potential, ±2 kJ/mol)

O=C(O)CCSCCO + ammonia (N) → NCCSCCO + formic acid (O=CO); broken C-C in O=C(O)CCSCCO 382.2, N-H in ammonia (N) 448.6; formed C-N in NCCSCCO 356.5, C-H in formic acid (O=CO) 411.6; ΔH 830.8 - 768.1 = 62.7 kJ/mol

CC(=O)C1=CC(=O)OC1=O + chlorine (ClCl) → acetyl chloride (CC(=O)Cl) + O=C1C=C(Cl)C(=O)O1; broken C-C in CC(=O)C1=CC(=O)OC1=O 422.8, Cl-Cl in chlorine (ClCl) 242.0; formed C-Cl in acetyl chloride (CC(=O)Cl) 352.4, C-Cl in O=C1C=C(Cl)C(=O)O1 417.7; ΔH 664.8 - 770.1 = -105.3 kJ/mol

C#CC(CN)CO + chloromethane (CCl) → CC#CC(CN)CO + hydrogen chloride (Cl); broken C-H in C#CC(CN)CO 555.9, C-Cl in chloromethane (CCl) 349.7; formed C-C in CC#CC(CN)CO 524.5, H-Cl in hydrogen chloride (Cl) 431.1; ΔH 905.6 - 955.6 = -50.0 kJ/mol

O=S(=O)(O)CC1CO1 + hydrogen chloride (Cl) → chlorooxirane (ClC1CO1) + CS(=O)(=O)O; broken C-C in O=S(=O)(O)CC1CO1 420.9, Cl-H in hydrogen chloride (Cl) 431.1; formed C-Cl in chlorooxirane (ClC1CO1) 373.3, C-H in CS(=O)(=O)O 438.5; ΔH 852.0 - 811.8 = 40.2 kJ/mol